Calculated conformers (isolated molecules, atoms numbered as in the SMILES, hydrogens last, from a machine-learned potential, ±0.4 kJ/mol)

N#CCOC(=N)CC#N:

conformer  shape                                                energy above the lowest (kJ/mol)
1          C2-C3-O4-C5 179°; C3-O4-C5-N6 0°; O4-C5-C7-C8 -180°  0.00
2          C2-C3-O4-C5 -76°; C3-O4-C5-N6 0°; O4-C5-C7-C8 61°    7.90
3          C2-C3-O4-C5 -176°; C3-O4-C5-N6 2°; O4-C5-C7-C8 71°   10.27
4          C2-C3-O4-C5 74°; C3-O4-C5-N6 4°; O4-C5-C7-C8 59°     10.88
5          C2-C3-O4-C5 72°; C3-O4-C5-N6 -7°; O4-C5-C7-C8 -61°   18.49

CCCOc1c(CO)cc(C#N)c2ccccc12:

conformer  shape                                                                                       energy above the lowest (kJ/mol)
1          C1-C2-C3-O4 61°; C2-C3-O4-C5 177°; C3-O4-C5-C6 97°; C5-C6-C7-O8 61°; C6-C7-O8-H28 -59°      0.00
2          C1-C2-C3-O4 -63°; C2-C3-O4-C5 178°; C3-O4-C5-C6 88°; C5-C6-C7-O8 135°; C6-C7-O8-H28 -64°    2.89
3          C1-C2-C3-O4 178°; C2-C3-O4-C5 176°; C3-O4-C5-C6 86°; C5-C6-C7-O8 139°; C6-C7-O8-H28 -65°    4.52
4          C1-C2-C3-O4 -180°; C2-C3-O4-C5 -180°; C3-O4-C5-C6 105°; C5-C6-C7-O8 -51°; C6-C7-O8-H28 70°  6.56

C=CN(C)Cc1ccc([N+](=O)[O-])cc1:

conformer  shape                                                                    energy above the lowest (kJ/mol)
1          C1-C2-N3-C4 9°; C2-N3-C5-C6 153°; N3-C5-C6-C7 142°; C8-C9-N10-O11 -180°  0.00
2          C1-C2-N3-C4 -5°; C2-N3-C5-C6 89°; N3-C5-C6-C7 145°; C8-C9-N10-O11 -1°    0.41
3          C1-C2-N3-C4 -6°; C2-N3-C5-C6 84°; N3-C5-C6-C7 113°; C8-C9-N10-O11 179°   0.94
4          C1-C2-N3-C4 -148°; C2-N3-C5-C6 75°; N3-C5-C6-C7 22°; C8-C9-N10-O11 -1°   2.75